Geometry and vibrations (computed, gas phase, Å, at the energy minimum)

CN(C)[C@@H]1CC[C@H]2SCCCC[C@]21S(N)(=O)=O, C11H22N2O2S2

Harmonic vibrations (cm^-1): 60, 72, 88, 110, 132, 174, 188, 210, 221, 226, 241, 254, 261, 271, 286, 300, 314, 329, 352, 366, 399, 412, 442, 468, 505, 520, 526, 566, 608, 628, 684, 709, 720, 732, 778, 830, 849, 881, 899, 907, 932, 953, 965, 1007, 1032, 1051, 1059, 1062, 1081, 1091, 1100, 1122, 1126, 1134, 1157, 1172, 1185, 1194, 1212, 1232, 1243, 1257, 1266, 1288, 1291, 1300, 1312, 1334, 1336, 1344, 1356, 1371, 1382, 1388, 1394, 1402, 1444, 1462, 1475, 1480, 1489, 1491, 1499, 1504, 1506, 1516, 1516, 1528, 1547, 2919, 2955, 2962, 3020, 3036, 3047, 3050, 3066, 3073, 3074, 3084, 3093, 3098, 3098, 3106, 3126, 3128, 3143, 3161, 3182, 3463, 3604
Zero-point energy: 9.212 eV
Entropy at 298.15 K (vibrations below 60 cm^-1 counted as 60): 543.8 J/(mol K)
Rotational constants (GHz): 0.544, 0.359, 0.318

39
C11H22N2O2S2
H -2.31 0.37 0.89
H -3.10 1.69 -2.93
O -0.71 -2.09 1.90
H -0.82 1.77 2.75
H 0.93 -0.57 2.74
C 0.77 0.36 2.21
C -1.83 0.20 -2.06
C 2.64 -0.71 -0.90
C 3.28 -0.49 1.35
H -1.24 0.08 2.96
H -1.81 -0.27 -3.05
H 1.29 1.13 0.27
C -2.63 2.35 -0.96
H 1.15 -2.78 0.15
C 1.04 0.15 0.71
H -1.43 2.20 -2.73
H 0.20 0.83 -1.70
C -0.35 -0.20 0.09
H -0.00 -0.90 -1.90
H -2.90 3.39 -1.15
H -2.59 -0.34 -1.50
C -2.24 1.65 -2.25
H 2.93 0.32 -1.17
H 3.51 -1.35 -1.00
H -3.49 1.87 -0.50
H 1.44 1.12 2.62
H 3.02 -0.63 2.39
C -0.70 0.78 2.33
H 1.88 -1.06 -1.60
O -2.10 -2.18 -0.13
S -0.84 -1.90 0.49
H 3.65 0.53 1.21
N 2.15 -0.79 0.47
N 0.27 -2.79 -0.34
H 4.09 -1.18 1.11
C -0.44 -0.01 -1.44
C -1.29 0.73 0.90
H -0.11 -3.71 -0.50
S -1.32 2.44 0.28

CN(C)[C@@H]1CCC[C@@](C(C)(C)C)(S(N)(=O)=O)[C@@H]1NN, C12H28N4O2S

Harmonic vibrations (cm^-1): 54, 78, 96, 108, 139, 150, 158, 184, 213, 226, 240, 241, 245, 259, 281, 283, 292, 297, 307, 317, 324, 345, 352, 360, 379, 390, 402, 407, 425, 430, 435, 449, 484, 492, 522, 542, 564, 579, 642, 661, 708, 780, 790, 843, 861, 882, 889, 921, 932, 942, 948, 958, 969, 987, 1011, 1042, 1052, 1060, 1065, 1072, 1078, 1103, 1111, 1126, 1145, 1151, 1177, 1182, 1189, 1210, 1223, 1240, 1246, 1268, 1271, 1293, 1309, 1321, 1324, 1343, 1362, 1369, 1386, 1389, 1392, 1397, 1400, 1418, 1429, 1444, 1475, 1478, 1490, 1497, 1501, 1504, 1507, 1509, 1515, 1516, 1520, 1521, 1528, 1531, 1547, 1592, 1646, 2947, 2963, 3001, 3037, 3040, 3045, 3050, 3058, 3066, 3085, 3088, 3098, 3100, 3105, 3106, 3110, 3118, 3126, 3131, 3137, 3146, 3163, 3170, 3448, 3487, 3531, 3563, 3646
Zero-point energy: 11.456 eV
Entropy at 298.15 K (vibrations below 60 cm^-1 counted as 60): 592.5 J/(mol K)
Rotational constants (GHz): 0.508, 0.313, 0.268

47
C12H28N4O2S
H -1.06 -3.36 -2.24
O -1.40 -2.74 0.26
H -1.87 -1.38 -3.04
H 0.36 1.02 -2.03
H -3.91 0.03 -0.38
H 0.35 -0.57 -2.78
H -3.47 -0.86 -2.53
H 3.68 0.28 2.50
H 1.71 -0.91 1.19
N -0.45 1.65 0.53
H -2.66 0.73 0.65
C 1.45 0.14 0.98
C -0.05 0.24 0.59
H -1.63 1.98 -1.42
H -1.55 2.90 1.61
S -0.24 -2.29 -0.45
H 0.58 -3.64 -1.96
C 3.08 1.20 2.46
C -2.06 1.14 -1.97
C 2.33 0.60 -0.18
H -0.21 2.34 2.40
H 2.19 1.67 -0.36
H -0.66 -0.21 1.38
C -0.43 -0.47 -0.76
N -0.98 2.08 1.79
H 3.16 1.70 3.43
H 3.38 0.46 0.07
C 0.56 -0.04 -1.85
N 1.67 0.93 2.20
C -1.94 -0.18 -1.20
C 2.03 -0.16 -1.47
H 0.38 2.19 0.33
H 2.63 0.24 -2.28
C -2.51 -1.23 -2.17
O 1.05 -2.58 0.10
N -0.18 -2.96 -1.95
H 2.31 -1.21 -1.34
H -2.87 -1.03 0.58
H 0.06 0.05 3.24
H -1.59 1.08 -2.96
C -2.89 -0.11 0.00
H -2.71 -2.19 -1.68
C 1.13 0.22 3.36
H 1.28 0.82 4.25
H 3.50 1.85 1.71
H -3.12 1.34 -2.14
H 1.62 -0.75 3.50

CN(C)[C@@H]1CCC[C@@](C(C)(C)C)(S(N)(=O)=O)[C@H]1NN, C12H28N4O2S

Harmonic vibrations (cm^-1): 59, 74, 82, 98, 116, 142, 148, 158, 171, 192, 234, 247, 250, 259, 267, 272, 280, 288, 294, 299, 303, 329, 336, 348, 360, 372, 396, 412, 424, 426, 431, 452, 487, 512, 519, 543, 550, 567, 574, 648, 678, 783, 822, 837, 869, 884, 887, 906, 941, 951, 957, 974, 979, 996, 1006, 1045, 1063, 1065, 1072, 1081, 1084, 1096, 1118, 1131, 1143, 1148, 1171, 1186, 1192, 1210, 1226, 1242, 1253, 1258, 1267, 1300, 1306, 1324, 1333, 1337, 1361, 1376, 1382, 1391, 1397, 1407, 1413, 1423, 1439, 1446, 1473, 1480, 1489, 1492, 1493, 1498, 1502, 1503, 1505, 1509, 1515, 1518, 1525, 1528, 1532, 1590, 1640, 2956, 2966, 3023, 3033, 3036, 3042, 3044, 3067, 3071, 3072, 3074, 3082, 3090, 3096, 3107, 3109, 3113, 3117, 3118, 3126, 3135, 3139, 3178, 3449, 3485, 3529, 3569, 3643
Zero-point energy: 11.428 eV
Entropy at 298.15 K (vibrations below 60 cm^-1 counted as 60): 605.7 J/(mol K)
Rotational constants (GHz): 0.514, 0.300, 0.277

47
C12H28N4O2S
H -2.92 -1.50 -1.84
C 0.12 -1.87 2.21
H 1.13 -2.19 -3.67
H 3.03 1.61 0.72
C 1.22 0.66 1.34
H -0.41 -2.65 2.74
H 1.02 -2.25 -1.92
H 2.75 1.07 -1.71
C -0.28 -0.24 -0.52
H 2.58 -0.37 -0.71
H -2.04 -1.98 0.67
H -1.27 3.02 2.81
H 0.56 1.36 -3.95
H 1.72 -0.30 1.47
H 0.49 -2.30 1.28
H -2.92 -0.58 1.28
N -1.63 -0.21 -1.07
H -1.53 -1.37 -2.71
O -2.58 1.67 1.26
H 2.45 -1.54 -2.70
C 2.03 1.43 0.31
H -1.32 -0.85 4.07
N 0.66 -0.37 -2.78
C -1.08 -0.05 3.36
C 0.72 0.38 -1.52
H -1.70 0.58 -1.70
H 1.22 1.16 2.30
N -1.92 -1.42 -1.78
C -0.24 0.33 0.94
H 1.59 2.40 0.08
H -1.92 0.64 3.34
H -0.12 3.63 1.76
O -0.89 2.57 -0.31
H 0.93 -0.13 -4.83
C 1.36 -1.65 -2.76
C 1.12 0.42 -3.91
C -2.18 -1.33 1.53
H 0.33 1.37 -1.76
C 2.12 0.59 -0.96
H -2.55 -1.94 2.35
H 0.98 -1.59 2.82
N -0.56 2.80 2.13
H 2.19 0.66 -3.87
H -0.03 -1.30 -0.41
H -0.19 0.46 3.73
C -0.85 -0.70 1.98
S -1.21 1.89 0.91

CN(C)[C@@H]1CCC[C@](C(C)(C)C)(S(N)(=O)=O)[C@@H]1NN, C12H28N4O2S

Harmonic vibrations (cm^-1): 54, 77, 91, 103, 127, 151, 172, 193, 217, 224, 229, 232, 242, 250, 257, 266, 281, 297, 315, 320, 325, 334, 355, 364, 377, 391, 402, 412, 425, 434, 457, 492, 501, 521, 522, 535, 558, 602, 672, 692, 769, 790, 797, 853, 876, 885, 924, 926, 949, 954, 958, 962, 972, 997, 1016, 1032, 1052, 1066, 1071, 1076, 1091, 1118, 1122, 1136, 1149, 1163, 1182, 1188, 1193, 1210, 1234, 1245, 1251, 1266, 1272, 1287, 1299, 1316, 1336, 1352, 1372, 1381, 1384, 1392, 1397, 1403, 1406, 1417, 1443, 1445, 1475, 1485, 1491, 1495, 1500, 1502, 1505, 1507, 1516, 1517, 1519, 1525, 1533, 1533, 1575, 1587, 1660, 2942, 2951, 3022, 3037, 3039, 3040, 3043, 3049, 3065, 3084, 3091, 3092, 3096, 3098, 3104, 3108, 3113, 3124, 3128, 3142, 3144, 3147, 3173, 3394, 3439, 3453, 3537, 3613
Zero-point energy: 11.471 eV
Entropy at 298.15 K (vibrations below 60 cm^-1 counted as 60): 592.6 J/(mol K)
Rotational constants (GHz): 0.518, 0.299, 0.279

47
C12H28N4O2S
H -0.38 2.01 2.14
H 3.27 -0.28 1.63
C -0.70 1.26 1.41
H 0.64 3.72 0.41
N -1.51 -1.01 -2.07
C -2.89 -1.44 -2.19
H -0.71 -2.92 -1.55
H 2.47 0.74 -2.01
H -3.57 -0.60 -2.11
C -1.25 -0.41 -0.76
H 0.23 -2.29 0.73
C -1.65 1.85 0.39
N 1.24 3.15 -0.17
O 2.91 1.36 -0.16
H 0.58 -2.51 2.43
H 2.61 -1.27 0.33
H -3.15 0.39 -0.13
H 0.82 2.81 -1.03
H -2.45 1.21 -1.51
S 1.85 1.88 0.65
C 1.12 -0.12 3.23
H -1.24 0.50 1.98
H -1.16 2.61 -0.21
H 0.86 -0.86 -0.77
H 0.12 0.10 3.60
H -3.04 -1.91 -3.16
C 0.23 0.02 -0.64
C 0.20 -1.80 1.70
H 1.67 0.92 -3.40
H 1.51 -0.95 3.82
H 0.40 -1.84 -2.44
H -3.16 -2.18 -1.41
H 2.73 -1.92 1.97
N 0.51 0.92 -1.78
C 2.52 -1.03 1.39
C 1.10 -0.56 1.76
H -2.47 2.35 0.91
H -0.95 -2.61 -3.28
H 1.75 0.75 3.39
N 1.67 0.40 -2.52
O 2.14 2.38 1.96
H -0.26 0.75 -2.42
C -0.64 -2.16 -2.34
C 0.55 0.59 0.79
H -1.45 -1.16 0.02
H -0.83 -1.58 1.96
C -2.22 0.77 -0.54

CN(C)[C@@H]1CCC[C@H]([C@H](CO)NC(=O)Nc2ccccc2)CC1, C18H29N3O2

Harmonic vibrations (cm^-1): 18, 24, 27, 36, 57, 83, 87, 97, 119, 126, 150, 180, 200, 225, 243, 257, 272, 277, 287, 303, 312, 326, 335, 349, 401, 407, 415, 426, 444, 456, 471, 482, 496, 519, 529, 581, 624, 643, 666, 671, 699, 718, 741, 769, 774, 784, 852, 854, 869, 874, 891, 925, 929, 936, 972, 984, 988, 1006, 1016, 1024, 1026, 1044, 1050, 1065, 1073, 1080, 1096, 1100, 1107, 1119, 1129, 1137, 1152, 1174, 1180, 1185, 1196, 1199, 1228, 1240, 1250, 1257, 1260, 1270, 1291, 1308, 1315, 1318, 1322, 1345, 1349, 1359, 1362, 1377, 1380, 1388, 1392, 1402, 1410, 1412, 1419, 1440, 1443, 1471, 1484, 1490, 1490, 1491, 1494, 1502, 1505, 1506, 1507, 1511, 1517, 1527, 1538, 1568, 1636, 1653, 1737, 2950, 2958, 2967, 3004, 3009, 3014, 3022, 3028, 3030, 3035, 3036, 3065, 3066, 3070, 3075, 3079, 3081, 3085, 3097, 3112, 3125, 3182, 3187, 3196, 3202, 3213, 3603, 3629, 3676
Zero-point energy: 12.541 eV
Entropy at 298.15 K (vibrations below 60 cm^-1 counted as 60): 658.2 J/(mol K)
Rotational constants (GHz): 0.345, 0.137, 0.110

52
C18H29N3O2
H 1.14 5.08 2.47
H -3.02 0.39 -0.74
H -0.28 4.57 0.19
C 0.69 1.36 1.12
H -1.89 1.97 -1.57
H -3.43 -1.99 -2.14
H -1.40 -0.60 -2.61
H 0.64 -3.13 0.92
H 1.51 3.32 1.09
H -1.99 3.09 2.49
H -1.43 3.27 0.35
H -2.79 -1.21 -0.03
H -1.27 2.99 4.10
H -0.52 -5.03 -1.87
C 0.19 4.69 2.82
H -0.68 1.62 -2.78
C -0.47 0.56 0.53
H 0.34 -1.85 -0.94
H -0.27 3.81 -1.98
H 0.11 4.89 3.89
O -3.71 -1.10 -1.89
C -0.04 3.01 -1.27
C -1.32 -0.68 -1.52
H 4.76 -4.17 0.37
H 1.58 1.15 0.52
N -0.63 -1.93 -1.18
H -0.62 5.24 2.32
C -0.38 3.49 0.14
C 2.75 -3.55 0.76
H -1.12 1.63 2.99
C -0.45 0.47 -1.00
N 0.14 3.26 2.60
H 1.03 2.83 -1.36
H -0.42 -0.46 0.93
C 2.10 -4.81 -1.63
C 3.41 -4.82 -1.17
C -0.82 1.77 -1.71
C -2.75 -0.64 -0.97
H 0.59 0.24 -1.29
H 1.85 -5.29 -2.57
C -1.07 -3.14 -1.59
H 4.18 -5.31 -1.75
H -1.43 0.96 0.86
C 1.43 -3.57 0.32
H 2.99 -3.07 1.70
H 0.92 1.00 2.13
C 1.10 -4.18 -0.89
C 0.52 2.89 1.23
C 3.74 -4.18 0.02
O -2.15 -3.34 -2.13
C -1.13 2.72 3.05
N -0.23 -4.22 -1.35

CN(C)[C@H]1CCC[C@@](C(F)F)(C(C)(C)C)CCC1, C15H29F2N

Harmonic vibrations (cm^-1): 49, 84, 92, 106, 119, 158, 171, 179, 202, 229, 245, 253, 257, 270, 281, 292, 300, 312, 324, 330, 343, 352, 365, 373, 390, 414, 426, 455, 471, 482, 504, 546, 554, 576, 634, 691, 768, 801, 813, 844, 865, 899, 910, 924, 948, 952, 964, 995, 1000, 1011, 1032, 1046, 1061, 1072, 1083, 1091, 1105, 1120, 1122, 1134, 1142, 1169, 1176, 1188, 1194, 1216, 1239, 1251, 1252, 1272, 1285, 1294, 1313, 1318, 1334, 1346, 1364, 1376, 1389, 1394, 1399, 1401, 1404, 1408, 1417, 1422, 1426, 1435, 1443, 1469, 1486, 1487, 1490, 1494, 1496, 1498, 1503, 1504, 1505, 1512, 1515, 1521, 1523, 1527, 1530, 1536, 2948, 2956, 3011, 3019, 3024, 3025, 3032, 3042, 3045, 3047, 3050, 3062, 3064, 3066, 3070, 3078, 3089, 3099, 3101, 3106, 3113, 3113, 3115, 3118, 3119, 3119, 3134, 3149, 3157
Zero-point energy: 11.675 eV
Entropy at 298.15 K (vibrations below 60 cm^-1 counted as 60): 572.1 J/(mol K)
Rotational constants (GHz): 0.732, 0.250, 0.226

47
C15H29F2N
C -3.06 1.94 0.26
C 1.42 -1.16 -1.26
H 3.38 -3.19 -1.41
H 0.10 0.20 2.62
C 0.90 -1.29 1.29
H 1.42 -1.55 2.21
H 1.08 0.48 -2.58
H 2.61 -0.38 0.36
H 3.32 0.44 -2.14
F -3.51 -0.60 1.68
C 2.83 -2.86 -2.31
C 3.62 -0.61 -2.18
H -2.86 1.83 -0.81
C -2.18 -0.66 1.97
H 1.94 -3.48 -2.41
H -1.19 3.66 0.55
H -1.07 -0.47 -2.46
H 2.57 -2.12 0.28
H 3.47 -3.03 -3.17
H -1.22 -1.50 -0.32
H -1.32 1.87 3.23
H -0.34 2.42 -0.36
H 4.25 -0.83 -1.31
C -1.80 1.68 1.10
H 4.23 -0.75 -3.08
H -1.14 1.15 -1.82
C 0.76 0.18 -1.58
N 2.44 -1.46 -2.28
H -3.04 1.59 2.91
C -0.74 2.67 0.62
C -1.50 -0.45 -0.39
H 1.12 0.95 -0.89
H -2.32 3.15 2.58
H 0.09 2.75 1.32
C -0.77 0.15 -1.60
H -3.39 2.96 0.42
H -2.05 -0.36 3.00
H -3.88 1.28 0.52
H 0.74 0.84 1.15
C 1.95 -1.23 0.18
H 0.21 -2.11 1.10
H -2.56 -0.46 -0.62
H 0.67 -1.95 -1.38
F -1.86 -1.99 1.91
C 0.13 0.03 1.54
C -2.14 2.08 2.55
C -1.32 0.17 1.01